Isomers (computed, isolated molecules, 298.15 K, from a machine-learned potential, ±0.9 kJ/mol):

C11H17NO:

isomer	ΔH relative to the lowest isomer listed (kJ/mol)
C=C[C@H](O/C=C\CC#N)C(C)(C)C	0.0
C=C[C@H](O/C=C/CC#N)C(C)(C)C	2.3

C10H12FN:

isomer	ΔH relative to the lowest isomer listed (kJ/mol)
CN[C@H]1C[C@@H](F)c2ccccc21	0.3
CN[C@H]1C[C@H](F)c2ccccc21	0.0

C7H11NO2:

isomer	ΔH relative to the lowest isomer listed (kJ/mol)
C=CC/C(O)=C/C(=O)CN	0.0
C=CC/C(O)=C\C(=O)CN	37.2

C11H15F3N2O2:

isomer	ΔH relative to the lowest isomer listed (kJ/mol)
N#CN1CC[C@H]2CC[C@@H](O)[C@@]2(OC(F)(F)F)CC1	0.0
N#CN1CC[C@H]2CC[C@@H](O)[C@]2(OC(F)(F)F)CC1	2.0
N#CN1CC[C@H]2CC[C@H](O)[C@@]2(OC(F)(F)F)CC1	0.1
N#CN1CC[C@H]2CC[C@H](O)[C@]2(OC(F)(F)F)CC1	0.1